Calculated bonds broken and formed (isolated molecules, 298.15 K, bond dissociation enthalpies in kcal/mol, ±0.5 kcal/mol)

CCOc1cn[nH]c1 + water (O) → CCOO + c1cn[nH]c1
Broken: O-C in CCOc1cn[nH]c1 104.3, O-H in water (O) 118.6
Formed: O-O in CCOO 44.1, C-H in c1cn[nH]c1 120.7
ΔH = 222.9 - 164.8 = 58.1 kcal/mol